Effects of one substituent, calculated (isolated molecules, 298.15 K, ±2 kJ/mol)

**Bond dissociation enthalpy**

substituent,molecule,product,bond dissociation enthalpy (kJ/mol)
propynyl,CC#CC(Cc1ccc(N)cc1)OC(C)=O,CC#C[C](Cc1ccc(N)cc1)OC(C)=O + [H],371.2
ethynyl,C#CC(Cc1ccc(N)cc1)OC(C)=O,C#C[C](Cc1ccc(N)cc1)OC(C)=O + [H],371.6
methylthio,CSC(Cc1ccc(N)cc1)OC(C)=O,CS[C](Cc1ccc(N)cc1)OC(C)=O + [H],397.9
H,CC(=O)OCCc1ccc(N)cc1,CC(=O)O[CH]Cc1ccc(N)cc1 + [H],412.6
aminomethyl,CC(=O)OC(CN)Cc1ccc(N)cc1,CC(=O)O[C](CN)Cc1ccc(N)cc1 + [H],419.1
cyanomethyl,CC(=O)OC(CC#N)Cc1ccc(N)cc1,CC(=O)O[C](CC#N)Cc1ccc(N)cc1 + [H],420.3

**Deprotonation enthalpy**

substituent,molecule,product,deprotonation enthalpy (kJ/mol)
trifluoromethoxy,O=C(CC1CO1)OCOC(F)(F)F,O=C([CH-]C1CO1)OCOC(F)(F)F,1455.3
acetamido,CC(=O)NCOC(=O)CC1CO1,CC(=O)NCOC(=O)[CH-]C1CO1,1467.9
methoxy,COCOC(=O)CC1CO1,COCOC(=O)[CH-]C1CO1,1483.6
ethynyl,C#CCOC(=O)CC1CO1,C#CCOC(=O)[CH-]C1CO1,1489.0
allyl,C=CCCOC(=O)CC1CO1,C=CCCOC(=O)[CH-]C1CO1,1499.9
H,COC(=O)CC1CO1,COC(=O)[CH-]C1CO1,1509.0

**Proton affinity**

substituent,molecule,product,proton affinity (kJ/mol)
cyano,N#CN1CCN(C2CC2)CC1,N#C[NH+]1CCN(C2CC2)CC1,816.7
nitro,O=[N+]([O-])N1CCN(C2CC2)CC1,O=[N+]([O-])[NH+]1CCN(C2CC2)CC1,834.5
fluoro,FN1CCN(C2CC2)CC1,F[NH+]1CCN(C2CC2)CC1,882.1
chloro,ClN1CCN(C2CC2)CC1,Cl[NH+]1CCN(C2CC2)CC1,894.9
mercapto,SN1CCN(C2CC2)CC1,S[NH+]1CCN(C2CC2)CC1,908.0
methylthio,CSN1CCN(C2CC2)CC1,CS[NH+]1CCN(C2CC2)CC1,930.9
acetamido,CC(=O)NN1CCN(C2CC2)CC1,CC(=O)N[NH+]1CCN(C2CC2)CC1,933.0
acetoxy,CC(=O)ON1CCN(C2CC2)CC1,CC(=O)O[NH+]1CCN(C2CC2)CC1,942.5
hydroxymethyl,OCN1CCN(C2CC2)CC1,OC[NH+]1CCN(C2CC2)CC1,954.3
aminomethyl,NCN1CCN(C2CC2)CC1,NC[NH+]1CCN(C2CC2)CC1,982.5
benzyl,c1ccc(CN2CCN(C3CC3)CC2)cc1,c1ccc(C[NH+]2CCN(C3CC3)CC2)cc1,982.8
tert-butyl,CC(C)(C)N1CCN(C2CC2)CC1,CC(C)(C)[NH+]1CCN(C2CC2)CC1,993.8